# Conformers, computed (gas phase, atoms numbered as in the SMILES, hydrogens last, from a machine-learned potential, ±0.1 kcal/mol)

## CC(C)(CC[C@H]1CC[C@H]2CCN[C@H]21)[C@@H]1CCCCO1

conformer	shape	relative energy (kcal/mol)
1	C1-C2-C4-C5 71°; C2-C4-C5-C6 -175°; C4-C5-C6-C7 68°; C1-C2-C14-C15 -53°; C2 on C14 equatorial	0.00
2	C1-C2-C4-C5 83°; C2-C4-C5-C6 -66°; C4-C5-C6-C7 -177°; C1-C2-C14-C15 65°; C2 on C14 equatorial	1.36
3	C1-C2-C4-C5 71°; C2-C4-C5-C6 -166°; C4-C5-C6-C7 -38°; C1-C2-C14-C15 63°; C2 on C14 equatorial	1.72
4	C1-C2-C4-C5 54°; C2-C4-C5-C6 172°; C4-C5-C6-C7 64°; C1-C2-C14-C15 -178°; C2 on C14 equatorial	3.75
5	C1-C2-C4-C5 -76°; C2-C4-C5-C6 68°; C4-C5-C6-C7 57°; C1-C2-C14-C15 44°; C2 on C14 equatorial	4.02

## CC(C)(CC[C@H]1CC[C@@H]2CCN[C@H]21)[C@H]1CCCCO1

conformer	shape	relative energy (kcal/mol)
1	C1-C2-C4-C5 156°; C2-C4-C5-C6 165°; C4-C5-C6-C7 164°; C1-C2-C14-C15 53°; C2 on C14 equatorial	0.00
2	C1-C2-C4-C5 50°; C2-C4-C5-C6 166°; C4-C5-C6-C7 165°; C1-C2-C14-C15 -68°; C2 on C14 equatorial	2.14
3	C1-C2-C4-C5 -68°; C2-C4-C5-C6 165°; C4-C5-C6-C7 165°; C1-C2-C14-C15 43°; C2 on C14 equatorial	3.30
4	C1-C2-C4-C5 55°; C2-C4-C5-C6 170°; C4-C5-C6-C7 -57°; C1-C2-C14-C15 178°; C2 on C14 equatorial	4.33
5	C1-C2-C4-C5 -177°; C2-C4-C5-C6 -172°; C4-C5-C6-C7 164°; C1-C2-C14-C15 -160°; C2 on C14 equatorial	5.24